## Reaction enthalpies from bond strengths (computed, gas phase, 298.15 K, bond dissociation enthalpies in kJ/mol, ±2 kJ/mol)

CCc1cccc(C(=O)OCC(C)(C)C)c1 + bromine (BrBr) -> CC(C)(C)Br + CCc1cccc(C(=O)OCBr)c1
Broken: C-C in CCc1cccc(C(=O)OCC(C)(C)C)c1 366.4, Br-Br in bromine (BrBr) 192.5
Formed: C-Br in CC(C)(C)Br 297.3, C-Br in CCc1cccc(C(=O)OCBr)c1 283.8
ΔH = 558.9 - 581.1 = -22.2 kJ/mol

CC(C)c1cc(C(N)=O)c(Br)o1 + hydrogen chloride (Cl) -> CC(CCl)c1cc(C(N)=O)c(Br)o1 + hydrogen ([H][H])
Broken: C-H in CC(C)c1cc(C(N)=O)c(Br)o1 430.7, Cl-H in hydrogen chloride (Cl) 431.1
Formed: C-Cl in CC(CCl)c1cc(C(N)=O)c(Br)o1 356.7, H-H in hydrogen ([H][H]) 435.4
ΔH = 861.8 - 792.1 = 69.7 kJ/mol

O=C(c1ccco1)C1CO1 + ammonia (N) -> carbamoyloxirane (NC(=O)C1CO1) + furan (c1ccoc1)
Broken: C-C in O=C(c1ccco1)C1CO1 446.2, N-H in ammonia (N) 448.6
Formed: C-N in carbamoyloxirane (NC(=O)C1CO1) 428.6, C-H in furan (c1ccoc1) 501.7
ΔH = 894.8 - 930.3 = -35.5 kJ/mol

CN(C)CC(=O)NCC#N + hydrogen chloride (Cl) -> CN(C)CC(=O)Cl + N#CCN
Broken: C-N in CN(C)CC(=O)NCC#N 412.8, Cl-H in hydrogen chloride (Cl) 431.1
Formed: C-Cl in CN(C)CC(=O)Cl 348.9, N-H in N#CCN 429.6
ΔH = 843.9 - 778.5 = 65.4 kJ/mol